Calculated positions (bohr) and forces (hartree/bohr, ±0.00018), a distorted molecule. Atoms in the order of the SMILES, hydrogens last

CC(=O)N/C=N/C[N+](=O)[O-]

Energy above the relaxed shape: 0.0128 hartree

Positions:
C1 -4.854 2.906 2.862
C2 -3.574 0.666 1.684
O3 -4.733 -1.156 1.118
N4 -1.019 1.006 1.288
C5 0.430 -0.799 0.127
N6 2.844 -0.414 -0.106
C7 4.165 -2.276 -1.388
N8 4.589 -1.539 -4.139
O9 6.720 -1.992 -5.022
O10 2.818 -0.451 -5.237
H11 -4.763 4.639 1.613
H12 -6.927 2.488 3.213
H13 -4.015 3.441 4.625
H14 -0.139 2.651 1.859
H15 -0.581 -2.391 -0.475
H16 6.041 -2.590 -0.546
H17 3.125 -4.142 -1.644

Forces:
C1 -0.0328 0.0225 -0.0110
C2 0.0002 0.0470 0.0147
O3 -0.0117 -0.0449 -0.0155
N4 0.0145 0.0075 0.0019
C5 0.0443 0.0370 0.0108
N6 -0.0434 0.0111 0.0127
C7 0.0043 -0.0437 -0.0151
N8 0.0117 0.0223 -0.0135
O9 -0.0317 0.0037 0.0065
O10 0.0263 -0.0203 0.0122
H11 0.0009 -0.0209 0.0106
H12 0.0286 0.0021 -0.0064
H13 0.0071 0.0015 0.0110
H14 -0.0090 -0.0184 -0.0068
H15 -0.0129 -0.0249 -0.0100
H16 -0.0080 0.0006 -0.0092
H17 0.0116 0.0178 0.0074

Bond to hydrogen, length, relaxed length, force on H away from its neighbour:
C1–H11 2.138 2.060 -0.0231
C1–H12 2.144 2.048 -0.0291
C1–H13 2.024 2.059 0.0129
N4–H14 1.951 1.902 -0.0216
C5–H15 1.980 2.057 0.0297
C7–H16 2.080 2.049 -0.0110
C7–H17 2.152 2.068 -0.0219